## Bond lengths and angles, computed (isolated molecules, atoms numbered as in the SMILES, hydrogens last)

### CS/C=C\C(=O)OCC(C)(C)C

| bond | length (Å) |
| --- | --- |
| C1-S2 | 1.807 |
| S2-C3 | 1.730 |
| C3=C4 | 1.345 |
| C4-C5 | 1.462 |
| C5=O6 | 1.211 |
| C5-O7 | 1.345 |
| O7-C8 | 1.436 |
| C8-C9 | 1.520 |
| C9-C10 | 1.527 |
| C9-C11 | 1.526 |
| C9-C12 | 1.526 |

| angle | value (degrees) |
| --- | --- |
| C1-S2-C3 | 98.3 |
| S2-C3-C4 | 126.5 |
| C3-C4-C5 | 121.6 |
| C4-C5-O6 | 124.6 |
| C4-C5-O7 | 111.8 |
| O6-C5-O7 | 123.7 |
| C5-O7-C8 | 114.9 |
| O7-C8-C9 | 108.8 |
| C8-C9-C10 | 107.1 |
| C8-C9-C11 | 110.1 |
| C8-C9-C12 | 110.1 |
| C10-C9-C11 | 109.7 |
| C10-C9-C12 | 109.7 |
| C11-C9-C12 | 110.1 |

### CS/C=C/C(=O)OCC(C)=O

| bond | length (Å) |
| --- | --- |
| C1-S2 | 1.802 |
| S2-C3 | 1.728 |
| C3=C4 | 1.341 |
| C4-C5 | 1.467 |
| C5=O6 | 1.208 |
| C5-O7 | 1.351 |
| O7-C8 | 1.427 |
| C8-C9 | 1.522 |
| C9-C10 | 1.501 |
| C9=O11 | 1.209 |

| angle | value (degrees) |
| --- | --- |
| C1-S2-C3 | 100.2 |
| S2-C3-C4 | 124.2 |
| C3-C4-C5 | 118.8 |
| C4-C5-O6 | 126.3 |
| C4-C5-O7 | 110.8 |
| O6-C5-O7 | 122.9 |
| C5-O7-C8 | 114.8 |
| O7-C8-C9 | 114.6 |
| C8-C9-C10 | 119.0 |
| C8-C9-O11 | 117.8 |
| C10-C9-O11 | 123.2 |

### CS/C=C\C(=O)OCC(C)=O

| bond | length (Å) |
| --- | --- |
| C1-S2 | 1.807 |
| S2-C3 | 1.729 |
| C3=C4 | 1.345 |
| C4-C5 | 1.457 |
| C5=O6 | 1.210 |
| C5-O7 | 1.353 |
| O7-C8 | 1.413 |
| C8-C9 | 1.520 |
| C9-C10 | 1.504 |
| C9=O11 | 1.205 |

| angle | value (degrees) |
| --- | --- |
| C1-S2-C3 | 98.3 |
| S2-C3-C4 | 126.6 |
| C3-C4-C5 | 121.5 |
| C4-C5-O6 | 125.2 |
| C4-C5-O7 | 111.8 |
| O6-C5-O7 | 123.0 |
| C5-O7-C8 | 113.6 |
| O7-C8-C9 | 112.3 |
| C8-C9-C10 | 114.9 |
| C8-C9-O11 | 121.7 |
| C10-C9-O11 | 123.4 |

### CS/C=C\C(=O)OCC(F)(F)F

| bond | length (Å) |
| --- | --- |
| C1-S2 | 1.806 |
| S2-C3 | 1.727 |
| C3=C4 | 1.346 |
| C4-C5 | 1.456 |
| C5=O6 | 1.209 |
| C5-O7 | 1.356 |
| O7-C8 | 1.416 |
| C8-C9 | 1.507 |
| C9-F10 | 1.333 |
| C9-F11 | 1.337 |
| C9-F12 | 1.332 |

| angle | value (degrees) |
| --- | --- |
| C1-S2-C3 | 98.6 |
| S2-C3-C4 | 126.6 |
| C3-C4-C5 | 121.4 |
| C4-C5-O6 | 125.7 |
| C4-C5-O7 | 111.6 |
| O6-C5-O7 | 122.6 |
| C5-O7-C8 | 113.8 |
| O7-C8-C9 | 106.8 |
| C8-C9-F10 | 112.1 |
| C8-C9-F11 | 109.2 |
| C8-C9-F12 | 112.1 |
| F10-C9-F11 | 107.8 |
| F10-C9-F12 | 107.7 |
| F11-C9-F12 | 107.8 |

### CS/C=C\C(=O)OCC(N)=O

| bond | length (Å) |
| --- | --- |
| C1-S2 | 1.806 |
| S2-C3 | 1.728 |
| C3=C4 | 1.346 |
| C4-C5 | 1.456 |
| C5=O6 | 1.216 |
| C5-O7 | 1.343 |
| O7-C8 | 1.434 |
| C8-C9 | 1.525 |
| C9-N10 | 1.352 |
| C9=O11 | 1.216 |

| angle | value (degrees) |
| --- | --- |
| C1-S2-C3 | 98.4 |
| S2-C3-C4 | 126.8 |
| C3-C4-C5 | 121.6 |
| C4-C5-O6 | 124.6 |
| C4-C5-O7 | 111.9 |
| O6-C5-O7 | 123.6 |
| C5-O7-C8 | 116.8 |
| O7-C8-C9 | 113.3 |
| C8-C9-N10 | 115.5 |
| C8-C9-O11 | 120.5 |
| N10-C9-O11 | 123.9 |

### CS/C=C\C(=O)OCOC(C)=O

| bond | length (Å) |
| --- | --- |
| C1-S2 | 1.807 |
| S2-C3 | 1.728 |
| C3=C4 | 1.346 |
| C4-C5 | 1.457 |
| C5=O6 | 1.207 |
| C5-O7 | 1.364 |
| O7-C8 | 1.399 |
| C8-O9 | 1.424 |
| O9-C10 | 1.347 |
| C10-C11 | 1.497 |
| C10=O12 | 1.204 |

| angle | value (degrees) |
| --- | --- |
| C1-S2-C3 | 98.4 |
| S2-C3-C4 | 126.6 |
| C3-C4-C5 | 121.3 |
| C4-C5-O6 | 125.4 |
| C4-C5-O7 | 111.3 |
| O6-C5-O7 | 123.3 |
| C5-O7-C8 | 115.0 |
| O7-C8-O9 | 106.5 |
| C8-O9-C10 | 114.1 |
| O9-C10-C11 | 111.0 |
| O9-C10-O12 | 122.9 |
| C11-C10-O12 | 126.1 |